# Geometry, calculated (isolated molecules, Å, at the energy minimum)

19
C6H12O
H -4.1180 -0.4121 -0.7321
H 0.1077 -1.8895 -0.5610
C -1.0369 -0.3228 0.3039
H -3.5523 -0.6400 0.9372
H 1.7680 1.2237 -1.3531
H 0.3889 -0.3160 -1.2821
C -3.3368 -0.1582 -0.0217
C 2.4025 0.2347 0.4607
O -2.1162 -0.6117 -0.5555
H 3.1702 0.2334 1.2265
H 1.4309 -1.3072 1.4492
C 2.5790 1.2436 -0.6300
H -0.9685 0.7588 0.4762
H 2.6329 2.2491 -0.2117
C 1.4110 -0.6523 0.5847
H -3.3250 0.9259 0.1284
C 0.2416 -0.8303 -0.3346
H 3.5142 1.0725 -1.1644
H -1.1932 -0.8017 1.2794

Structure: C/C=C\CCOC

27
C11H10N2O4
N 0.5313 2.3002 1.5778
H 2.3598 1.3174 -4.1415
C 1.9476 1.2492 -3.1444
C 0.9551 1.1860 -0.6049
O -0.6593 0.0122 2.4833
C -0.3804 -1.1123 0.3578
H 1.7636 3.1968 -0.5423
O -0.5032 2.8456 1.9303
H -2.5858 -0.6946 2.1336
C 1.3160 0.1076 -2.7272
H -2.4179 1.0849 2.2671
C -0.2423 0.0403 1.1966
H -1.6490 -4.0477 0.8084
N 2.1030 2.3537 -2.3712
C -1.1388 -3.3343 0.1713
C 0.7881 0.0459 -1.4191
C 0.1186 -1.1003 -0.9197
O -1.0096 -2.1507 0.9427
C -2.0795 0.1216 2.6452
H 1.2185 -0.7404 -3.3910
H -2.2606 0.0583 3.7124
C 1.6230 2.3111 -1.1488
O 1.6606 2.6527 1.8800
H 0.0234 -1.9617 -1.5631
C 0.4075 1.1346 0.7004
H -1.7305 -3.1521 -0.7265
H -0.1591 -3.7240 -0.1070

Structure: COc1cc2ccncc2c([N+](=O)[O-])c1OC

26
C8H15NO2
H 0.9613 1.9580 -0.7454
C -0.5607 -1.0358 -0.4947
C 0.3486 -1.0126 2.4002
H 2.3600 0.7820 2.7347
H 2.2311 1.6328 1.1980
H 1.0384 -1.2432 3.2117
H -1.3893 -1.4687 0.0596
H -0.7298 0.7936 0.6147
H 0.1978 -1.8113 -0.6296
H -0.7540 -1.2424 -2.6770
H 0.9036 1.7009 2.3587
C -0.3570 0.8390 -2.0748
C 0.0737 0.1758 0.1982
H 0.0366 0.9656 -3.0800
C 1.0409 -0.1894 1.3193
C 0.7019 0.9271 -0.9768
H -1.1155 1.6039 -1.9093
H -0.0366 -1.9540 2.0112
C 1.6737 1.0543 1.9331
H 1.8376 -0.7994 0.8770
O -3.0291 -0.7626 -3.0059
H -0.4899 -0.4554 2.8223
C -1.0003 -0.5495 -1.8804
N -2.4911 -0.4080 -1.9680
O -3.0692 0.0865 -1.0116
H 1.6171 0.4127 -1.2850

Structure: CC(C)[C@H]1CC[C@H]([N+](=O)[O-])C1

26
C8H15NO2
H 2.3811 -1.4025 0.4995
H 2.1232 -1.8476 -1.1889
H 1.8936 0.9606 0.1363
H -0.0332 -1.7211 0.9697
N -0.2004 2.6551 1.7676
C 0.2867 -1.6064 -0.0723
H 1.8982 -3.0443 0.0851
O 0.3116 3.7059 2.1224
C 0.8572 0.8366 0.4404
O -0.9327 1.9635 2.4607
C 1.7582 -1.9942 -0.1700
H -2.0633 2.4142 0.0609
H -1.7679 0.0509 0.6539
H -2.0257 -0.0205 -1.0945
H -1.6232 -2.3331 -0.8270
C -0.5587 -2.5315 -0.9396
H -1.0991 2.2005 -1.3973
C -1.2204 1.8733 -0.3640
H 0.6617 2.9780 -0.0672
H 0.3907 -0.0069 -1.4893
C 0.0731 -0.1433 -0.4478
C -1.3666 0.3557 -0.3146
C 0.0911 2.1709 0.3773
H -0.3824 -3.5740 -0.6751
H 0.8480 0.4674 1.4674
H -0.3007 -2.4074 -1.9936

Structure: CC(C)[C@H]1CC[C@@H]([N+](=O)[O-])C1

15
C4H7FO2S
O 0.5790 -0.8111 1.0054
O 2.6960 -1.9704 -0.0961
C 1.7987 -1.3446 -0.9668
C -1.3005 1.8036 0.7600
H -1.7932 -0.2770 0.8414
H -1.9782 2.0504 1.5776
S -0.6155 -0.0221 -1.2080
H 2.2851 -0.5307 -1.5124
H 2.3612 -1.8139 0.7957
C 0.6259 -0.7614 -0.2040
H -0.2830 1.7317 1.1373
C -1.7347 0.5183 0.1009
F -1.3519 2.8395 -0.1573
H 1.4181 -2.0573 -1.7024
H -2.7069 0.6450 -0.3713

Structure: O=C(CO)SCCF

19
C9H9N
H -0.5156 -1.1173 -1.9164
H -2.8077 2.6828 -0.0423
N 3.2267 -1.3961 0.6723
H 1.9141 0.4119 2.1033
H 3.8058 -0.8174 1.2567
C 1.2788 -1.2778 -0.7648
C 1.3834 0.0793 1.2206
C -1.9004 0.6727 -0.4589
C 1.9807 -0.8512 0.3686
H 1.7311 -2.0038 -1.4283
H -0.3404 1.2937 1.6069
C 0.0164 -0.7825 -1.0362
H 3.7348 -1.7476 -0.1214
C -2.9828 0.7475 -1.1748
H -3.5422 1.3216 0.9266
C -0.5868 0.1512 -0.1858
H -3.5587 0.4505 -2.0297
C -2.9541 1.6108 0.0597
C 0.1170 0.5719 0.9440

Structure: Nc1ccc(C2=CC2)cc1